## Enthalpies of isomers of C10H10FNO2 (calculated, gas phase, 298.15 K, ±3 kJ/mol)

isomer                            ΔH relative to the lowest isomer listed (kJ/mol)
N#CCOCOCc1ccc(F)cc1               95.4
COc1ccc([C@@H]2NC(=O)[C@H]2F)cc1  62.8
C=C[C@@H](OC(=O)CF)c1ccncc1       56.7
O=C(/C=C(\O)c1ccncc1)CCF          0.0